**Calculated proton affinities of Fc1ccc(Br)nc1 (gas phase, 298.15 K, ±0.02 eV)**

ion formed: atom, proton affinity (eV)
- Fc1ccc(Br)[nH+]c1: N, 9.129